# Conformers (computed, isolated molecules, atoms numbered as in the SMILES, hydrogens last, machine-learned potential, ±0.4 kJ/mol)

## CC(=O)c1cccc(C(=O)OCCO)c1

conformer: shape | relative energy (kJ/mol)
1: C1-C2-C4-C5 -180°; C7-C8-C9-O10 180°; C8-C9-O11-C12 176°; C9-O11-C12-C13 73°; O11-C12-C13-O14 -93°; hydrogen bond O14-H···O10 1.92 Å | 0.0
2: C1-C2-C4-C5 -1°; C7-C8-C9-O10 -1°; C8-C9-O11-C12 176°; C9-O11-C12-C13 73°; O11-C12-C13-O14 -93°; hydrogen bond O14-H···O10 1.91 Å | 1.8
3: C1-C2-C4-C5 179°; C7-C8-C9-O10 -5°; C8-C9-O11-C12 180°; C9-O11-C12-C13 85°; O11-C12-C13-O14 62° | 3.1
4: C1-C2-C4-C5 0°; C7-C8-C9-O10 1°; C8-C9-O11-C12 -178°; C9-O11-C12-C13 -89°; O11-C12-C13-O14 61°; hydrogen bond O14-H···O10 2.09 Å | 3.5
5: C1-C2-C4-C5 -1°; C7-C8-C9-O10 177°; C8-C9-O11-C12 176°; C9-O11-C12-C13 71°; O11-C12-C13-O14 -96°; hydrogen bond O14-H···O10 1.93 Å | 4.3

## CS(=O)(=O)c1ncnnc1C(F)(F)F

1: C1-S2-C5-N6 -18°; N9-C10-C11-F12 96° | 0.0
2: C1-S2-C5-N6 90°; N9-C10-C11-F12 -20° | 8.2

## CN(CCN)[C@@H]1C[C@]2(CNC(C)(C)C)CCSC[C@@H]2N1

1: C1-N2-C3-C4 -79°; N2-C3-C4-N5 -179°; C3-C4-N5-H28 -59°; C1-N2-C6-C7 -69°; C7-C8-C9-N10 -60° | 0.0
2: C1-N2-C3-C4 68°; N2-C3-C4-N5 76°; C3-C4-N5-H28 170°; C1-N2-C6-C7 73°; C7-C8-C9-N10 176°; hydrogen bond N5-H···N20 2.11 Å | 1.5
3: C1-N2-C3-C4 -64°; N2-C3-C4-N5 -172°; C3-C4-N5-H28 57°; C1-N2-C6-C7 -177°; C7-C8-C9-N10 -66° | 5.0
4: C1-N2-C3-C4 50°; N2-C3-C4-N5 65°; C3-C4-N5-H28 163°; C1-N2-C6-C7 173°; C7-C8-C9-N10 52°; hydrogen bond N20-H···N10 2.29 Å | 5.4
5: C1-N2-C3-C4 -170°; N2-C3-C4-N5 170°; C3-C4-N5-H28 -56°; C1-N2-C6-C7 62°; C7-C8-C9-N10 -63°; C7 on C8 equatorial; C9 on C8 axial; N20 on C19 axial | 6.6

## CN(CCN)[C@@H]1C[C@]2(CNC(C)(C)C)CCSC[C@H]2N1

1: C1-N2-C3-C4 -82°; N2-C3-C4-N5 -60°; C3-C4-N5-H28 -68°; C1-N2-C6-C7 -74°; C7-C8-C9-N10 -73°; C7 on C8 equatorial; C9 on C8 axial; N20 on C19 equatorial | 0.0
2: C1-N2-C3-C4 73°; N2-C3-C4-N5 61°; C3-C4-N5-H28 -53°; C1-N2-C6-C7 56°; C7-C8-C9-N10 -68°; C7 on C8 equatorial; C9 on C8 axial; N20 on C19 equatorial | 0.4
3: C1-N2-C3-C4 82°; N2-C3-C4-N5 61°; C3-C4-N5-H28 67°; C1-N2-C6-C7 -164°; C7-C8-C9-N10 -74°; C7 on C8 equatorial; C9 on C8 axial; N20 on C19 equatorial | 0.9
4: C1-N2-C3-C4 83°; N2-C3-C4-N5 -178°; C3-C4-N5-H28 -173°; C1-N2-C6-C7 -165°; C7-C8-C9-N10 -67°; C7 on C8 equatorial; C9 on C8 axial; N20 on C19 equatorial | 6.2
5: C1-N2-C3-C4 78°; N2-C3-C4-N5 179°; C3-C4-N5-H28 -70°; C1-N2-C6-C7 -164°; C7-C8-C9-N10 -77°; C7 on C8 equatorial; C9 on C8 axial; N20 on C19 equatorial | 7.5

## C#CCc1cccc(CCl)c1

1: C2-C3-C4-C5 92°; C7-C8-C9-Cl10 92° | 0.0
2: C2-C3-C4-C5 91°; C7-C8-C9-Cl10 -89° | 0.8

## O=C[C@@H]1COCO1

1: O1-C2-C3-C4 -50° | 0.0
2: O1-C2-C3-C4 -93° | 2.5
3: O1-C2-C3-C4 105° | 8.6
4: O1-C2-C3-C4 107° | 9.5